Calculated positions (Å), a relaxed molecule. Atoms in no particular order

C1: at (0.055, 0.381, 0.230)
P2: at (-1.196, -0.824, 2.458)
S3: at (2.436, 2.107, -2.356)
C4: at (-0.540, -2.521, 2.727)
H5: at (-0.304, -3.019, 1.787)
N6: at (1.060, 1.457, -1.628)
C7: at (0.150, -0.160, 1.457)
H8: at (1.252, 1.773, -4.409)
H9: at (-1.283, -3.106, 3.269)
H10: at (-2.894, -0.238, 0.819)
H11: at (0.918, 3.379, -3.706)
C12: at (1.194, 0.967, -0.447)
H13: at (-0.881, 0.402, -0.316)
C14: at (1.680, 2.628, -3.893)
H15: at (-2.038, -1.718, 0.329)
H16: at (1.120, -0.134, 1.952)
H17: at (0.358, -2.468, 3.340)
H18: at (2.149, 0.965, 0.085)
H19: at (2.477, 3.057, -4.498)
H20: at (-3.254, -1.760, 1.627)
C21: at (-2.457, -1.170, 1.174)

SMILES: CS/N=C/C=C/P(C)C